# Reaction enthalpies from bond strengths, calculated (isolated molecules, 298.15 K, bond dissociation enthalpies in kcal/mol, machine-learned potential, ±0.5 kcal/mol)

Cc1ccc(N(C)C)[nH]1 + ClCl -> Cc1ccc(N(C)CCl)[nH]1 + Cl; broken C-H in Cc1ccc(N(C)C)[nH]1 91.0, Cl-Cl in ClCl 57.8; formed C-Cl in Cc1ccc(N(C)CCl)[nH]1 80.4, H-Cl in Cl 103.0; ΔH 148.8 - 183.4 = -34.6 kcal/mol

Oc1cccc2cc[nH]c12 + Cl -> Oc1cccc2c(Cl)c[nH]c12 + [H][H]; broken C-H in Oc1cccc2cc[nH]c12 120.0, Cl-H in Cl 103.0; formed C-Cl in Oc1cccc2c(Cl)c[nH]c12 102.1, H-H in [H][H] 104.1; ΔH 223.0 - 206.2 = 16.8 kcal/mol